Conformers, calculated (isolated molecules, atoms numbered as in the SMILES, hydrogens last, ±0.4 kJ/mol)

O=C(O)OCc1ccc(F)cc1

conformer: shape | relative energy (kJ/mol)
1: O1-C2-O3-H13 0°; O1-C2-O4-C5 -4°; C2-O4-C5-C6 -82°; O4-C5-C6-C7 -78° | 0.0
2: O1-C2-O3-H13 0°; O1-C2-O4-C5 0°; C2-O4-C5-C6 180°; O4-C5-C6-C7 -90° | 4.0
3: O1-C2-O3-H13 0°; O1-C2-O4-C5 -1°; C2-O4-C5-C6 -179°; O4-C5-C6-C7 -136° | 4.6
4: O1-C2-O3-H13 179°; O1-C2-O4-C5 -4°; C2-O4-C5-C6 -86°; O4-C5-C6-C7 -88° | 5.1
5: O1-C2-O3-H13 180°; O1-C2-O4-C5 0°; C2-O4-C5-C6 -179°; O4-C5-C6-C7 -89° | 8.9

S/C(=C/c1cccs1)C1CC1

1: H12-S1-C2-C3 -151°; C2-C3-C4-C5 -172°; S1-C2-C9-C10 -64° | 0.0
2: H12-S1-C2-C3 -5°; C2-C3-C4-C5 176°; S1-C2-C9-C10 -26° | 0.3
3: H12-S1-C2-C3 152°; C2-C3-C4-C5 -26°; S1-C2-C9-C10 137° | 1.0
4: H12-S1-C2-C3 -17°; C2-C3-C4-C5 -30°; S1-C2-C9-C10 7° | 1.8
5: H12-S1-C2-C3 -11°; C2-C3-C4-C5 -28°; S1-C2-C9-C10 129° | 3.1